**Computed conformers (gas phase, atoms numbered as in the SMILES, hydrogens last, ±0.004 eV)**

**C#CCC[C@H](Cl)CCO**

conformer	shape	ΔE (eV)
1	C2-C3-C4-C5 -60°; C3-C4-C5-Cl6 -63°; C4-C5-C7-C8 -178°; C5-C7-C8-O9 -86°; C7-C8-O9-H20 59°	0.000
2	C2-C3-C4-C5 -175°; C3-C4-C5-Cl6 -61°; C4-C5-C7-C8 -170°; C5-C7-C8-O9 60°; C7-C8-O9-H20 72°	0.023

**C#CCC[C@H](Cl)OC**

conformer	shape	ΔE (eV)
1	C2-C3-C4-C5 61°; C3-C4-C5-Cl6 -177°; C4-C5-O7-C8 -169°	0.000
2	C2-C3-C4-C5 -59°; C3-C4-C5-Cl6 -62°; C4-C5-O7-C8 -170°	0.011
3	C2-C3-C4-C5 179°; C3-C4-C5-Cl6 66°; C4-C5-O7-C8 -170°	0.031
4	C2-C3-C4-C5 177°; C3-C4-C5-Cl6 -176°; C4-C5-O7-C8 -171°	0.043
5	C2-C3-C4-C5 -174°; C3-C4-C5-Cl6 -60°; C4-C5-O7-C8 -170°	0.050

**C#CCC[C@H](Cl)SC**

conformer	shape	ΔE (eV)
1	C2-C3-C4-C5 -60°; C3-C4-C5-Cl6 -62°; C4-C5-S7-C8 -173°	0.000
2	C2-C3-C4-C5 -60°; C3-C4-C5-Cl6 -63°; C4-C5-S7-C8 59°	0.034
3	C2-C3-C4-C5 60°; C3-C4-C5-Cl6 -174°; C4-C5-S7-C8 58°	0.036
4	C2-C3-C4-C5 -176°; C3-C4-C5-Cl6 -61°; C4-C5-S7-C8 -174°	0.041
5	C2-C3-C4-C5 -179°; C3-C4-C5-Cl6 66°; C4-C5-S7-C8 -171°	0.042

**C#CCC[C@H](Cl)c1ccncc1**

conformer	shape	ΔE (eV)
1	C2-C3-C4-C5 59°; C3-C4-C5-Cl6 -178°; C4-C5-C7-C8 -107°	0.000
2	C2-C3-C4-C5 -60°; C3-C4-C5-Cl6 -62°; C4-C5-C7-C8 -105°	0.007
3	C2-C3-C4-C5 -178°; C3-C4-C5-Cl6 -63°; C4-C5-C7-C8 70°	0.050
4	C2-C3-C4-C5 179°; C3-C4-C5-Cl6 -176°; C4-C5-C7-C8 -114°	0.058
5	C2-C3-C4-C5 -76°; C3-C4-C5-Cl6 -171°; C4-C5-C7-C8 64°	0.095

**C#CCC[C@H](S)Cl**

conformer	shape	ΔE (eV)
1	C2-C3-C4-C5 59°; C3-C4-C5-S6 -172°; C4-C5-S6-H14 -55°	0.000
2	C2-C3-C4-C5 -60°; C3-C4-C5-S6 -63°; C4-C5-S6-H14 -58°	0.011
3	C2-C3-C4-C5 -59°; C3-C4-C5-S6 -66°; C4-C5-S6-H14 172°	0.024
4	C2-C3-C4-C5 175°; C3-C4-C5-S6 -174°; C4-C5-S6-H14 -54°	0.041
5	C2-C3-C4-C5 177°; C3-C4-C5-S6 -175°; C4-C5-S6-H14 177°	0.042

**C=C(C)[C@H](Cl)CCC(=O)O**

conformer	shape	ΔE (eV)
1	C1-C2-C4-Cl5 -118°; C2-C4-C6-C7 -56°; C4-C6-C7-C8 -66°; C6-C7-C8-O9 -3°; C7-C8-O10-H21 179°	0.000
2	C1-C2-C4-Cl5 113°; C2-C4-C6-C7 -176°; C4-C6-C7-C8 67°; C6-C7-C8-O9 3°; C7-C8-O10-H21 -180°	0.023
3	C1-C2-C4-Cl5 -114°; C2-C4-C6-C7 -173°; C4-C6-C7-C8 178°; C6-C7-C8-O9 2°; C7-C8-O10-H21 -179°	0.023
4	C1-C2-C4-Cl5 -127°; C2-C4-C6-C7 -65°; C4-C6-C7-C8 82°; C6-C7-C8-O9 31°; C7-C8-O10-H21 -177°	0.026
5	C1-C2-C4-Cl5 -115°; C2-C4-C6-C7 -61°; C4-C6-C7-C8 180°; C6-C7-C8-O9 -9°; C7-C8-O10-H21 179°	0.037